## Enthalpies of isomers, computed (isolated molecules, 298.15 K, machine-learned potential, ±1.2 kJ/mol)

### C14H19NS

{"isomer": "C=C[C@@H](S/C=C/c1ccncc1)C(C)(C)C", "delta_h_relative_to_the_lowest_isomer_listed_kj_per_mol": 0}
{"isomer": "C=C[C@@H](S/C=C\\c1ccncc1)C(C)(C)C", "delta_h_relative_to_the_lowest_isomer_listed_kj_per_mol": 1}

### C14H25N3O2S

{"isomer": "CO[C@@]12SCCC[C@@H]1CNC[C@@H]2/N=N/C1CCOCC1", "delta_h_relative_to_the_lowest_isomer_listed_kj_per_mol": 0}
{"isomer": "CO[C@@]12SCCC[C@H]1CNC[C@@H]2/N=N/C1CCOCC1", "delta_h_relative_to_the_lowest_isomer_listed_kj_per_mol": 13}
{"isomer": "CO[C@@]12SCCC[C@@H]1CNC[C@H]2/N=N/C1CCOCC1", "delta_h_relative_to_the_lowest_isomer_listed_kj_per_mol": 14}